# Calculated conformers (gas phase, atoms numbered as in the SMILES, hydrogens last, ±0.4 kJ/mol)

## C=CCCC(=O)SCc1ccc(C(F)(F)F)cc1

conformer	shape	ΔE (kJ/mol)
1	C1-C2-C3-C4 -1°; C2-C3-C4-C5 69°; C3-C4-C5-O6 35°; C4-C5-S7-C8 177°; C5-S7-C8-C9 -89°	0.00
2	C1-C2-C3-C4 0°; C2-C3-C4-C5 177°; C3-C4-C5-O6 -35°; C4-C5-S7-C8 176°; C5-S7-C8-C9 -86°	3.06
3	C1-C2-C3-C4 -5°; C2-C3-C4-C5 -61°; C3-C4-C5-O6 130°; C4-C5-S7-C8 170°; C5-S7-C8-C9 -76°	3.41
4	C1-C2-C3-C4 -117°; C2-C3-C4-C5 59°; C3-C4-C5-O6 -117°; C4-C5-S7-C8 177°; C5-S7-C8-C9 -87°	4.39
5	C1-C2-C3-C4 -2°; C2-C3-C4-C5 -71°; C3-C4-C5-O6 -36°; C4-C5-S7-C8 178°; C5-S7-C8-C9 177°	6.83

## C=CCCSC(=O)CCOC

conformer	shape	ΔE (kJ/mol)
1	C1-C2-C3-C4 -116°; C2-C3-C4-S5 -178°; C3-C4-S5-C6 80°; C4-S5-C6-O7 3°; S5-C6-C8-C9 -136°	0.00
2	C1-C2-C3-C4 -114°; C2-C3-C4-S5 66°; C3-C4-S5-C6 -94°; C4-S5-C6-O7 -2°; S5-C6-C8-C9 -129°	0.84
3	C1-C2-C3-C4 -117°; C2-C3-C4-S5 65°; C3-C4-S5-C6 -94°; C4-S5-C6-O7 -5°; S5-C6-C8-C9 -114°	1.80
4	C1-C2-C3-C4 117°; C2-C3-C4-S5 178°; C3-C4-S5-C6 -178°; C4-S5-C6-O7 1°; S5-C6-C8-C9 -139°	5.44
5	C1-C2-C3-C4 0°; C2-C3-C4-S5 179°; C3-C4-S5-C6 174°; C4-S5-C6-O7 1°; S5-C6-C8-C9 -139°	6.09

## C=CCCSC(=O)Cc1ccc(Cl)cc1

conformer	shape	ΔE (kJ/mol)
1	C1-C2-C3-C4 -114°; C2-C3-C4-S5 63°; C3-C4-S5-C6 -92°; C4-S5-C6-O7 -10°; S5-C6-C8-C9 -96°	0.00
2	C1-C2-C3-C4 116°; C2-C3-C4-S5 -61°; C3-C4-S5-C6 -72°; C4-S5-C6-O7 -11°; S5-C6-C8-C9 -90°	2.42
3	C1-C2-C3-C4 -115°; C2-C3-C4-S5 -177°; C3-C4-S5-C6 -82°; C4-S5-C6-O7 1°; S5-C6-C8-C9 96°	5.74
4	C1-C2-C3-C4 2°; C2-C3-C4-S5 179°; C3-C4-S5-C6 82°; C4-S5-C6-O7 -2°; S5-C6-C8-C9 -96°	7.35

## C=CCCSC(=O)Cc1ccc(OC)cc1

conformer	shape	ΔE (kJ/mol)
1	C1-C2-C3-C4 -113°; C2-C3-C4-S5 63°; C3-C4-S5-C6 -92°; C4-S5-C6-O7 -10°; S5-C6-C8-C9 -96°	0.00
2	C1-C2-C3-C4 -112°; C2-C3-C4-S5 -179°; C3-C4-S5-C6 -78°; C4-S5-C6-O7 -5°; S5-C6-C8-C9 -95°	4.49
3	C1-C2-C3-C4 -116°; C2-C3-C4-S5 -63°; C3-C4-S5-C6 -77°; C4-S5-C6-O7 -6°; S5-C6-C8-C9 -89°	4.61
4	C1-C2-C3-C4 0°; C2-C3-C4-S5 -178°; C3-C4-S5-C6 -79°; C4-S5-C6-O7 -4°; S5-C6-C8-C9 -95°	6.05

## C=CCCSC(=O)Cc1ccco1

conformer	shape	ΔE (kJ/mol)
1	C1-C2-C3-C4 -113°; C2-C3-C4-S5 63°; C3-C4-S5-C6 -92°; C4-S5-C6-O7 -9°; S5-C6-C8-C9 -94°	0.00
2	C1-C2-C3-C4 -112°; C2-C3-C4-S5 64°; C3-C4-S5-C6 75°; C4-S5-C6-O7 8°; S5-C6-C8-C9 87°	2.77
3	C1-C2-C3-C4 113°; C2-C3-C4-S5 179°; C3-C4-S5-C6 80°; C4-S5-C6-O7 3°; S5-C6-C8-C9 108°	3.88
4	C1-C2-C3-C4 114°; C2-C3-C4-S5 177°; C3-C4-S5-C6 79°; C4-S5-C6-O7 -1°; S5-C6-C8-C9 -90°	4.19
5	C1-C2-C3-C4 113°; C2-C3-C4-S5 178°; C3-C4-S5-C6 80°; C4-S5-C6-O7 0°; S5-C6-C8-C9 -100°	5.06

## C=CCSC(=O)CC(=O)OC

conformer	shape	ΔE (kJ/mol)
1	C1-C2-C3-S4 -116°; C2-C3-S4-C5 -80°; C3-S4-C5-O6 -2°; S4-C5-C7-C8 165°; C5-C7-C8-O9 105°	0.00
2	C1-C2-C3-S4 116°; C2-C3-S4-C5 80°; C3-S4-C5-O6 3°; S4-C5-C7-C8 -161°; C5-C7-C8-O9 87°	0.34
3	C1-C2-C3-S4 -118°; C2-C3-S4-C5 -79°; C3-S4-C5-O6 -6°; S4-C5-C7-C8 -91°; C5-C7-C8-O9 -8°	0.90
4	C1-C2-C3-S4 10°; C2-C3-S4-C5 -83°; C3-S4-C5-O6 -5°; S4-C5-C7-C8 -91°; C5-C7-C8-O9 11°	2.38
5	C1-C2-C3-S4 114°; C2-C3-S4-C5 162°; C3-S4-C5-O6 2°; S4-C5-C7-C8 -153°; C5-C7-C8-O9 -112°	2.92